A distorted molecule: calculated positions (Å), relaxed positions (Å), forces (kJ/mol/Å, ±0.9) and work on the way back, half of force times distance (kJ/mol); atoms in the order of the SMILES, hydrogens last

**COOCSC**

atom	x (Å)	y (Å)	z (Å)	x0 (Å)	y0 (Å)	z0 (Å)	Fx (kJ/mol/Å)	Fy (kJ/mol/Å)	Fz (kJ/mol/Å)	work (kJ/mol)
C1	0.157	-1.196	-1.827	0.133	-1.153	-1.858	-274.7	278.9	-330.8	14.4
O2	0.337	0.288	-1.925	0.349	0.245	-1.857	51.4	-170.1	207.5	11.0
O3	1.077	0.525	-0.594	1.053	0.528	-0.619	-155.0	35.2	-63.8	2.7
C4	0.228	1.436	0.164	0.272	1.480	0.064	57.6	129.7	-389.5	23.6
S5	-1.279	0.868	0.830	-1.250	0.846	0.783	-42.6	-3.7	-39.5	0.4
C6	-0.581	-0.248	1.982	-0.522	-0.232	2.030	238.9	-121.4	276.2	12.7
H7	1.126	-1.584	-1.792	1.079	-1.688	-1.786	101.8	-104.3	27.2	3.1
H8	-0.372	-1.339	-2.886	-0.334	-1.359	-2.818	122.7	-24.7	208.3	9.7
H9	-0.582	-1.437	-1.058	-0.534	-1.442	-1.047	57.2	-4.5	6.8	1.4
H10	0.012	2.309	-0.566	-0.002	2.296	-0.601	-4.9	-129.5	114.7	-1.1
H11	0.959	1.821	0.806	0.931	1.843	0.852	68.9	44.4	172.2	3.5
H12	-1.405	-0.704	2.637	-1.342	-0.712	2.558	124.7	33.9	-120.1	8.5
H13	0.190	-1.032	1.533	0.095	-0.994	1.560	-204.5	128.4	64.0	13.0
H14	0.116	0.338	2.741	0.073	0.341	2.738	-141.3	-92.2	-133.2	3.1

Sum of the work: 106.0 kJ/mol. Energy above the relaxed shape: 112.1 kJ/mol